## Tautomeric equilibria, calculated (isolated molecules, 298.15 K, from a machine-learned potential, ±0.3 kcal/mol)

tautomer A: tautomer B, ΔH (A to B) (kcal/mol), ΔG (A to B) (kcal/mol), B at equilibrium (%)
- O=C(CF)NCF: OC(CF)=NCF, 15.3, 15.5, <1
- O=C(CF)NCF: OC(=CF)NCF, 27.3, 27.4, <1